Calculated isomers of C5H9NO3S (gas phase, 298.15 K, ±0.2 kcal/mol)

| isomer | relative enthalpy (kcal/mol) |
| --- | --- |
| CS(=O)(=O)C/N=C\[C@@H]1CO1 | 2.7 |
| CS(=O)(=O)C/N=C/[C@@H]1CO1 | 0.0 |